Calculated heats of reaction (isolated molecules, 298.15 K, ±2 kJ/mol)

| reaction | heat of reaction (kJ/mol) | Gibbs energy of reaction (kJ/mol) |
| --- | --- | --- |
| CC(=O)OCCCF + C (methane) = CCCF + COC(C)=O (methyl acetate) | 21.6 | 11.8 |
| CC(=O)OCCCF + O (water) = CC(=O)O (acetic acid) + OCCCF | 16.8 | 10.5 |
| CC(=O)OCCCF + ClCl (chlorine) = CC(=O)OC(Cl)CCF + Cl (hydrogen chloride) | -126.5 | -123.7 |
| CC(=O)OCCCF + ClCl (chlorine) = CC(=O)OCC(Cl)CF + Cl (hydrogen chloride) | -117.7 | -114.9 |